Geometry, calculated (gas phase, Å, at the energy minimum)

**Cc1c(N)cc(SCn2nnc(Cl)n2)cc1[C@@H](S)OC=O, C11H12ClN5O2S2**

Rotational constants (GHz): 0.273, 0.234, 0.148

33
C11H12ClN5O2S2
C 1.76 0.03 -1.84
H -1.02 1.43 -0.49
H 2.21 -0.18 -2.80
O -1.49 0.78 1.75
S 0.49 2.43 2.57
C -2.23 0.63 2.86
H 3.66 -0.13 1.73
H -1.95 -0.29 -4.29
C -0.05 0.94 -0.54
H 2.62 -1.54 1.96
C -1.32 -0.42 -3.42
S -0.34 1.09 -3.25
H -3.28 0.59 2.59
Cl -4.86 -0.00 0.14
C 0.53 0.67 -1.77
O -1.79 0.55 3.97
N -1.87 -1.64 -1.40
H 0.17 0.06 2.69
C 2.43 -0.34 -0.67
C 0.59 0.55 0.63
N -2.16 -0.68 -2.27
C -3.55 -0.52 -0.79
H 3.91 -1.55 0.01
N -3.20 0.06 -1.93
C 2.62 -0.45 1.82
C -0.07 0.82 1.95
H 2.22 0.00 2.72
N 3.69 -0.92 -0.74
H 3.91 -1.32 -1.64
N -2.76 -1.56 -0.45
C 1.85 -0.07 0.59
H -0.69 -1.29 -3.52
H -0.02 2.27 3.80

**C(=N/[C@@H]1CCCN1)/c1ccc2nnncc2c1, C12H13N5**

Rotational constants (GHz): 1.052, 0.250, 0.212

30
C12H13N5
N -0.38 2.86 3.94
H 0.78 0.65 4.71
C -0.69 3.21 1.29
C 0.95 -0.14 1.37
H 0.26 1.10 -0.24
C -0.09 2.00 1.70
C -0.89 -2.39 -1.91
N -1.09 4.12 2.13
C 1.49 -1.25 0.55
H -1.97 -2.34 -1.73
C 1.12 -0.25 2.78
C -0.18 -1.27 -1.13
N 0.17 -0.22 -2.11
N 1.05 -1.77 -0.53
C -0.53 -0.56 -3.36
H -0.84 -0.85 -0.37
C 0.06 1.87 3.09
H -0.85 3.42 0.24
H -0.54 -3.37 -1.59
H 1.60 -1.13 3.18
H -1.35 -2.48 -4.06
H -1.53 -0.14 -3.33
H 0.38 -2.49 -3.66
H 2.39 -1.71 0.95
C -0.59 -2.08 -3.38
C 0.36 0.98 0.84
N -0.93 3.92 3.48
H -0.00 -0.12 -4.21
C 0.67 0.73 3.63
H 1.17 -0.30 -2.28

**OB(O)OCC1CCC1, C5H11BO3**

Rotational constants (GHz): 3.662, 0.834, 0.781

20
C5H11BO3
C 0.12 -0.26 -0.92
H -1.93 0.29 -1.24
H -0.73 3.85 0.90
H 1.80 -2.75 -0.15
H 2.34 -1.65 -1.43
H 0.06 -1.98 -2.40
H 0.51 0.38 -1.72
O -1.05 1.65 -0.01
O -0.98 1.00 2.28
C 1.23 -0.57 0.11
H -1.57 -0.32 0.39
C 1.56 -1.84 -0.70
B -0.92 1.96 1.30
H 0.79 -0.82 1.08
H -0.88 1.39 3.15
C 0.16 -1.74 -1.34
O -0.75 3.27 1.67
H 2.02 0.16 0.26
C -1.19 0.29 -0.43
H -0.58 -2.32 -0.78